## Reaction enthalpies from bond strengths, calculated (isolated molecules, 298.15 K, bond dissociation enthalpies in kcal/mol, ±0.5 kcal/mol)

cyclopropylbenzene (c1ccc(C2CC2)cc1) + chloromethane (CCl) → CC1CC1c1ccccc1 + hydrogen chloride (Cl); broken C-H in cyclopropylbenzene (c1ccc(C2CC2)cc1) 108.2, C-Cl in chloromethane (CCl) 83.6; formed C-C in CC1CC1c1ccccc1 98.4, H-Cl in hydrogen chloride (Cl) 103.0; ΔH 191.8 - 201.4 = -9.6 kcal/mol